## Electron affinities of radicals (computed, gas phase, 298.15 K, ±3 kJ/mol)

radical: anion | electron affinity (kJ/mol)
[CH2]C(=O)Nc1cccc(S(=O)(=O)NCC=C)c1: C=CCNS(=O)(=O)c1cccc(NC([CH2-])=O)c1 | 231.3
C=CC[N]S(=O)(=O)c1cccc(N(C)C)c1: C=CC[N-]S(=O)(=O)c1cccc(N(C)C)c1 | 297.3
C=CCNS(=O)(=O)c1cccc([N]C(C)=O)c1: C=CCNS(=O)(=O)c1cccc([N-]C(C)=O)c1 | 307.3
C=CC[N]S(=O)(=O)c1cccc(OC)c1: C=CC[N-]S(=O)(=O)c1cccc(OC)c1 | 319.2
C=CC[N]S(=O)(=O)c1cccc(NC(C)=O)c1: C=CC[N-]S(=O)(=O)c1cccc(NC(C)=O)c1 | 319.8